# Conformers (computed, gas phase, atoms numbered as in the SMILES, hydrogens last, ±0.1 kcal/mol)

## CS/C=C\C=C\C=O

conformer: shape | energy above the lowest (kcal/mol)
- 1: C1-S2-C3-C4 165°; C3-C4-C5-C6 176°; C5-C6-C7-O8 179° | 0.00
- 2: C1-S2-C3-C4 180°; C3-C4-C5-C6 180°; C5-C6-C7-O8 -180° | 0.01
- 3: C1-S2-C3-C4 179°; C3-C4-C5-C6 0°; C5-C6-C7-O8 180° | 1.86
- 4: C1-S2-C3-C4 180°; C3-C4-C5-C6 -180°; C5-C6-C7-O8 0° | 2.10
- 5: C1-S2-C3-C4 -166°; C3-C4-C5-C6 -176°; C5-C6-C7-O8 1° | 2.11

16
CS/C=C\C=C\C=O conformer 1, 0.00 kcal/mol
C -1.14 1.83 -2.80
S -0.82 0.38 -1.78
C 0.46 1.00 -0.78
C 0.88 0.43 0.37
C 0.27 -0.74 0.96
C 0.73 -1.35 2.07
C 0.04 -2.52 2.60
O 0.40 -3.14 3.59
H -0.22 2.15 -3.30
H -1.87 1.54 -3.55
H -1.54 2.65 -2.20
H 0.96 1.88 -1.16
H 1.73 0.87 0.87
H -0.62 -1.13 0.49
H 1.62 -1.02 2.59
H -0.87 -2.82 2.05

16
CS/C=C\C=C\C=O conformer 2, 0.01 kcal/mol
C 0.05 -2.53 -2.51
S -0.61 -1.32 -1.36
C 0.87 -0.73 -0.66
C 0.96 0.22 0.29
C -0.18 0.89 0.87
C -0.10 1.84 1.82
C -1.31 2.46 2.35
O -1.32 3.32 3.21
H -0.80 -2.98 -3.02
H 0.69 -2.05 -3.25
H 0.60 -3.30 -1.98
H 1.77 -1.19 -1.05
H 1.94 0.50 0.64
H -1.17 0.61 0.51
H 0.85 2.17 2.22
H -2.25 2.09 1.92

16
CS/C=C\C=C\C=O conformer 3, 1.86 kcal/mol
C -1.52 -2.69 1.00
S -1.11 -0.99 0.57
C 0.55 -1.21 0.10
C 1.40 -0.27 -0.35
C 1.15 1.14 -0.58
C 0.01 1.84 -0.39
C 0.00 3.27 -0.69
O -0.96 4.00 -0.55
H -0.87 -3.05 1.80
H -1.45 -3.33 0.13
H -2.55 -2.68 1.35
H 0.91 -2.22 0.21
H 2.40 -0.61 -0.58
H 2.00 1.70 -0.95
H -0.91 1.42 -0.02
H 0.97 3.68 -1.06

16
CS/C=C\C=C\C=O conformer 4, 2.10 kcal/mol
C 0.69 -3.43 0.72
S 0.13 -1.98 -0.20
C 0.49 -0.75 0.97
C 0.27 0.57 0.79
C -0.30 1.15 -0.40
C -0.51 2.46 -0.57
C -1.10 2.99 -1.82
O -1.42 2.30 -2.77
H 0.11 -3.55 1.63
H 1.75 -3.36 0.95
H 0.51 -4.29 0.08
H 0.92 -1.10 1.90
H 0.53 1.24 1.60
H -0.57 0.48 -1.22
H -0.26 3.18 0.20
H -1.23 4.08 -1.86

## CS/C=C/C=C/Cc1ccccc1

- 1: C1-S2-C3-C4 -149°; C3-C4-C5-C6 179°; C5-C6-C7-C8 0°; C6-C7-C8-C9 -89° | 0.00
- 2: C1-S2-C3-C4 -148°; C3-C4-C5-C6 180°; C5-C6-C7-C8 120°; C6-C7-C8-C9 -59° | 0.19
- 3: C1-S2-C3-C4 -151°; C3-C4-C5-C6 179°; C5-C6-C7-C8 -122°; C6-C7-C8-C9 -113° | 0.23
- 4: C1-S2-C3-C4 -153°; C3-C4-C5-C6 178°; C5-C6-C7-C8 -122°; C6-C7-C8-C9 77° | 0.34

## CS/C=C/C=C\Cc1ccccc1

- 1: C1-S2-C3-C4 151°; C3-C4-C5-C6 -179°; C5-C6-C7-C8 -110°; C6-C7-C8-C9 -124° | 0.00
- 2: C1-S2-C3-C4 150°; C3-C4-C5-C6 180°; C5-C6-C7-C8 -118°; C6-C7-C8-C9 77° | 0.17
- 3: C1-S2-C3-C4 159°; C3-C4-C5-C6 -177°; C5-C6-C7-C8 -85°; C6-C7-C8-C9 -46° | 1.30

## CS/C=C\C=C\Cc1ccccc1

- 1: C1-S2-C3-C4 158°; C3-C4-C5-C6 178°; C5-C6-C7-C8 -116°; C6-C7-C8-C9 58° | 0.00
- 2: C1-S2-C3-C4 176°; C3-C4-C5-C6 179°; C5-C6-C7-C8 0°; C6-C7-C8-C9 -90° | 0.02
- 3: C1-S2-C3-C4 -158°; C3-C4-C5-C6 -175°; C5-C6-C7-C8 -117°; C6-C7-C8-C9 68° | 0.03
- 4: C1-S2-C3-C4 -175°; C3-C4-C5-C6 -178°; C5-C6-C7-C8 120°; C6-C7-C8-C9 -69° | 0.09
- 5: C1-S2-C3-C4 -173°; C3-C4-C5-C6 179°; C5-C6-C7-C8 116°; C6-C7-C8-C9 -81° | 0.24

## CS/C=C/C=C/F

- 1: C1-S2-C3-C4 179°; C3-C4-C5-C6 -180° | 0.00
- 2: C1-S2-C3-C4 146°; C3-C4-C5-C6 -38° | 1.98

14
CS/C=C/C=C/F conformer 1, 0.00 kcal/mol
C -2.87 -1.02 0.85
S -1.34 -0.52 1.64
C -0.39 -0.15 0.22
C 0.88 0.30 0.27
C 1.65 0.59 -0.92
C 2.90 1.03 -0.86
F 3.60 1.29 -1.98
H -3.56 -1.28 1.65
H -2.72 -1.89 0.21
H -3.30 -0.20 0.27
H -0.88 -0.30 -0.73
H 1.36 0.45 1.23
H 1.19 0.45 -1.89
H 3.47 1.22 0.03

14
CS/C=C/C=C/F conformer 2, 1.98 kcal/mol
C -1.75 2.38 -0.05
S -1.01 1.39 1.27
C -0.16 0.21 0.31
C 1.01 -0.32 0.68
C 1.65 -1.44 -0.01
C 0.95 -2.45 -0.52
F 1.55 -3.44 -1.20
H -2.40 3.10 0.43
H -2.35 1.75 -0.70
H -0.99 2.90 -0.62
H -0.65 -0.12 -0.60
H 1.53 0.09 1.55
H 2.73 -1.46 -0.10
H -0.12 -2.59 -0.43

## CS/C=C/C=C\F

- 1: C1-S2-C3-C4 178°; C3-C4-C5-C6 -180° | 0.00
- 2: C1-S2-C3-C4 164°; C3-C4-C5-C6 3° | 1.91

14
CS/C=C/C=C\F conformer 1, 0.00 kcal/mol
C -3.01 -0.25 -0.93
S -1.73 -1.27 -0.17
C -0.42 -0.12 -0.12
C 0.78 -0.40 0.40
C 1.85 0.58 0.43
C 3.07 0.36 0.93
F 3.40 -0.83 1.47
H -3.89 -0.87 -1.03
H -2.69 0.09 -1.92
H -3.25 0.60 -0.30
H -0.63 0.85 -0.55
H 0.98 -1.37 0.83
H 1.67 1.56 0.01
H 3.88 1.07 0.96

14
CS/C=C/C=C\F conformer 2, 1.91 kcal/mol
C -2.92 -0.14 -0.02
S -1.72 -0.10 1.33
C -0.25 -0.08 0.40
C 0.93 0.27 0.94
C 2.23 0.26 0.27
C 2.51 -0.05 -1.00
F 1.56 -0.42 -1.88
H -2.85 0.76 -0.62
H -3.91 -0.19 0.44
H -2.77 -1.02 -0.64
H -0.33 -0.40 -0.63
H 0.95 0.59 1.97
H 3.09 0.54 0.86
H 3.49 -0.03 -1.43